Conformers, computed (gas phase, atoms numbered as in the SMILES, hydrogens last, ±0.004 eV):

CCNC(=O)OCN(C)C

conformer  shape                                                                                      energy above the lowest (eV)
1          C1-C2-N3-C4 79°; C2-N3-C4-O5 8°; N3-C4-O6-C7 179°; C4-O6-C7-N8 -100°; O6-C7-N8-C9 -61°     0.000
2          C1-C2-N3-C4 80°; C2-N3-C4-O5 10°; N3-C4-O6-C7 178°; C4-O6-C7-N8 -98°; O6-C7-N8-C9 -60°     0.000
3          C1-C2-N3-C4 78°; C2-N3-C4-O5 10°; N3-C4-O6-C7 -178°; C4-O6-C7-N8 179°; O6-C7-N8-C9 65°     0.040
4          C1-C2-N3-C4 -163°; C2-N3-C4-O5 10°; N3-C4-O6-C7 -178°; C4-O6-C7-N8 -180°; O6-C7-N8-C9 65°  0.064
5          C1-C2-N3-C4 75°; C2-N3-C4-O5 -171°; N3-C4-O6-C7 178°; C4-O6-C7-N8 179°; O6-C7-N8-C9 65°    0.084

CS[C@@H]1CC[C@@H](CN)C1=O

conformer  shape                                                    energy above the lowest (eV)
1          C1-S2-C3-C4 -173°; C5-C6-C7-N8 62°; C6-C7-N8-H22 -166°   0.000
2          C1-S2-C3-C4 179°; C5-C6-C7-N8 53°; C6-C7-N8-H22 -81°     0.011
3          C1-S2-C3-C4 -175°; C5-C6-C7-N8 -172°; C6-C7-N8-H22 -67°  0.017
4          C1-S2-C3-C4 180°; C5-C6-C7-N8 -67°; C6-C7-N8-H22 -68°    0.018
5          C1-S2-C3-C4 74°; C5-C6-C7-N8 65°; C6-C7-N8-H22 80°       0.048